## Conformers, calculated (gas phase, atoms numbered as in the SMILES, hydrogens last, ±0.1 kcal/mol)

### COC(=O)c1ccc2cnoc2c1/C=C/[C@H]1C[C@H]2OCN[C@H]2N1

conformer: shape, energy above the lowest (kcal/mol)
1: C1-O2-C3-O4 2°; O2-C3-C5-C6 -143°; C12-C13-C14-C15 22°; C14-C15-C16-C17 -103°, 0.00
2: C1-O2-C3-O4 -1°; O2-C3-C5-C6 -32°; C12-C13-C14-C15 -17°; C14-C15-C16-C17 -113°, 1.03
3: C1-O2-C3-O4 -1°; O2-C3-C5-C6 -31°; C12-C13-C14-C15 -16°; C14-C15-C16-C17 7°, 1.72
4: C1-O2-C3-O4 0°; O2-C3-C5-C6 49°; C12-C13-C14-C15 -135°; C14-C15-C16-C17 120°, 1.76
5: C1-O2-C3-O4 4°; O2-C3-C5-C6 -124°; C12-C13-C14-C15 -138°; C14-C15-C16-C17 -106°, 2.31

### COC(=O)c1ccc2cnoc2c1/C=C/[C@H]1C[C@H]2OCN[C@@H]2N1

1: C1-O2-C3-O4 1°; O2-C3-C5-C6 -145°; C12-C13-C14-C15 20°; C14-C15-C16-C17 123°, 0.00
2: C1-O2-C3-O4 1°; O2-C3-C5-C6 27°; C12-C13-C14-C15 21°; C14-C15-C16-C17 -100°, 0.22
3: C1-O2-C3-O4 1°; O2-C3-C5-C6 25°; C12-C13-C14-C15 24°; C14-C15-C16-C17 11°, 0.71
4: C1-O2-C3-O4 -3°; O2-C3-C5-C6 127°; C12-C13-C14-C15 141°; C14-C15-C16-C17 129°, 1.35

### COC(=O)c1ccc2cnoc2c1/C=C/[C@H]1C[C@@H]2OCN[C@H]2N1

1: C1-O2-C3-O4 1°; O2-C3-C5-C6 28°; C12-C13-C14-C15 26°; C14-C15-C16-C17 -108°, 0.00
2: C1-O2-C3-O4 -1°; O2-C3-C5-C6 -30°; C12-C13-C14-C15 -21°; C14-C15-C16-C17 -119°, 0.87
3: C1-O2-C3-O4 -2°; O2-C3-C5-C6 140°; C12-C13-C14-C15 -16°; C14-C15-C16-C17 -116°, 1.22
4: C1-O2-C3-O4 1°; O2-C3-C5-C6 27°; C12-C13-C14-C15 19°; C14-C15-C16-C17 119°, 1.24
5: C1-O2-C3-O4 1°; O2-C3-C5-C6 15°; C12-C13-C14-C15 -32°; C14-C15-C16-C17 -117°, 1.55

### CC(=O)[C@H](CN)c1cnsc1

1: C1-C2-C4-C5 -160°; C2-C4-C5-N6 61°; C4-C5-N6-H18 -79°; C2-C4-C7-C8 -128°, 0.00
2: C1-C2-C4-C5 173°; C2-C4-C5-N6 -61°; C4-C5-N6-H18 78°; C2-C4-C7-C8 -106°, 0.37
3: C1-C2-C4-C5 -160°; C2-C4-C5-N6 61°; C4-C5-N6-H18 58°; C2-C4-C7-C8 -126°, 0.98
4: C1-C2-C4-C5 -122°; C2-C4-C5-N6 62°; C4-C5-N6-H18 -160°; C2-C4-C7-C8 -132°, 1.24
5: C1-C2-C4-C5 48°; C2-C4-C5-N6 54°; C4-C5-N6-H18 179°; C2-C4-C7-C8 -63°, 2.00